A relaxed molecule, calculated positions (Å). Atoms in the order of the SMILES, hydrogens last

**COCC(=S)OC[Si](C)(C)C**

Bonds of each atom but hydrogen, with their lengths:
C1: O2 1.412, H12 1.086, H13 1.093, H14 1.094
O2: C1 1.412, C3 1.400
C3: O2 1.400, C4 1.522, H15 1.092, H16 1.091
C4: C3 1.522, S5 1.628, O6 1.324
S5: C4 1.628
O6: C4 1.324, C7 1.446
C7: O6 1.446, Si8 1.890, H17 1.093, H18 1.092
Si8: C7 1.890, C9 1.864, C10 1.864, C11 1.866
C9: Si8 1.864, H19 1.091, H20 1.090, H21 1.091
C10: Si8 1.864, H22 1.090, H23 1.090, H24 1.093
C11: Si8 1.866, H25 1.091, H26 1.091, H27 1.091

Angles: C1–O2–C3 112°, O2–C3–C4 114°, C3–C4–S5 123°, C3–C4–O6 111°, S5–C4–O6 127°, C4–O6–C7 119°, O6–C7–Si8 107°, C7–Si8–C9 108°, C7–Si8–C10 108°, C7–Si8–C11 107°, C9–Si8–C10 111°, C9–Si8–C11 111°, C10–Si8–C11 111°

atom,x (Å),y (Å),z (Å)
C1,-0.601,-1.929,-2.760
O2,0.076,-2.624,-1.734
C3,1.441,-2.315,-1.707
C4,1.755,-0.891,-1.272
S5,3.051,-0.067,-1.811
O6,0.865,-0.469,-0.387
C7,1.004,0.864,0.156
Si8,-0.453,1.119,1.333
C9,-0.335,-0.151,2.692
C10,-2.027,0.895,0.360
C11,-0.320,2.850,2.016
H12,-1.629,-2.280,-2.757
H13,-0.590,-0.850,-2.588
H14,-0.151,-2.137,-3.735
H15,1.914,-2.476,-2.678
H16,1.902,-2.986,-0.980
H17,1.013,1.576,-0.673
H18,1.976,0.945,0.646
H19,-0.373,-1.158,2.274
H20,0.598,-0.050,3.247
H21,-1.159,-0.049,3.400
H22,-2.063,-0.103,-0.077
H23,-2.904,1.018,0.996
H24,-2.098,1.624,-0.451
H25,0.618,2.996,2.554
H26,-0.372,3.597,1.222
H27,-1.135,3.051,2.713